Calculated positions (Å) and forces (eV/Å, ±0.009), distorted molecules. Atoms in the order of the SMILES, hydrogens last

NCC(=O)CCCO

Energy above the relaxed shape: 3.94 eV

19
positions, forces
N -2.76 -1.21 1.47 -0.26 5.88 -0.76
C -1.88 0.11 1.02 -4.38 -3.97 -1.20
C -0.84 -0.32 0.05 1.67 -0.64 -1.26
O -0.57 -1.49 -0.34 -1.09 4.08 1.41
C -0.16 1.03 -0.45 4.32 -12.92 -2.54
C 1.17 0.61 -1.20 1.42 -0.75 -1.83
C 2.39 0.19 -0.27 0.86 1.62 -5.74
O 2.05 -0.80 0.53 2.87 1.32 4.83
H -3.18 -1.58 0.64 0.61 -0.83 -0.02
H -2.11 -1.68 1.99 1.32 -2.37 0.70
H -2.62 0.77 0.45 1.00 -0.66 0.77
H -1.54 0.63 1.87 0.58 0.41 0.88
H -0.65 1.41 -1.12 -5.83 4.40 -6.42
H 0.17 1.54 0.22 2.67 6.22 8.14
H 1.05 -0.30 -1.92 -0.45 1.13 1.42
H 1.49 1.36 -1.99 -0.33 -0.36 1.41
H 3.28 -0.08 -1.04 -1.73 0.06 1.18
H 2.88 1.07 0.15 -0.66 -0.19 1.17
H 1.49 -1.45 0.26 -2.59 -2.42 -2.14

C#CC/C=C/C(=C)C(C)(C)C

Energy above the relaxed shape: 2.57 eV

27
positions, forces
C -1.35 2.90 2.84 0.01 -0.01 0.01
C -0.58 1.99 3.05 -0.02 0.03 0.00
C 0.35 0.90 3.30 0.05 -0.01 0.02
C 0.79 0.16 2.07 -0.17 0.04 0.00
C 0.39 0.43 0.82 -1.54 0.55 0.61
C 0.85 -0.30 -0.37 -9.86 2.69 1.40
C 2.03 -0.46 -0.25 8.83 -6.48 -8.35
C -0.21 -0.63 -1.41 0.25 -0.25 -0.30
C 0.35 -1.47 -2.56 0.08 -0.01 0.04
C -1.35 -1.41 -0.74 0.09 -0.02 0.13
C -0.77 0.67 -2.00 0.09 0.06 0.08
H -2.03 3.69 2.66 0.00 0.00 0.00
H -0.11 0.20 4.00 0.01 0.02 -0.03
H 1.23 1.30 3.81 0.00 0.02 0.02
H 1.47 -0.66 2.24 -0.03 -0.02 0.03
H -0.34 1.23 0.68 -0.01 0.09 0.12
H 2.52 -1.19 -1.34 -1.00 1.87 2.89
H 2.86 -0.32 0.25 3.21 1.41 3.37
H 0.76 -2.41 -2.20 0.02 0.03 -0.01
H 1.14 -0.93 -3.09 0.02 -0.03 0.01
H -0.45 -1.69 -3.27 -0.04 0.01 0.00
H -2.12 -1.64 -1.48 0.03 0.02 -0.02
H -1.80 -0.83 0.06 0.00 0.00 0.00
H -0.98 -2.34 -0.33 -0.02 0.03 -0.02
H -1.52 0.44 -2.76 0.02 -0.02 0.01
H -1.25 1.29 -1.25 0.00 -0.01 -0.01
H 0.02 1.26 -2.47 -0.01 -0.01 0.00

CN(C)[C@H]1CO[C@H](C(=O)N=[N+]=[N-])C1

Energy above the relaxed shape: 0.34 eV

25
positions, forces
C -0.45 -2.08 -1.48 -2.28 -0.38 0.02
N 0.13 -1.87 -0.18 0.88 0.75 0.19
C -0.52 -2.70 0.79 0.76 -0.73 0.83
C 0.05 -0.46 0.21 1.18 -0.48 -0.09
C 0.81 -0.19 1.53 0.02 -0.13 -0.46
O 1.49 1.07 1.36 0.49 -1.11 1.51
C 1.16 1.63 0.16 -1.10 0.41 -1.17
C -0.08 2.55 0.33 3.16 0.04 -2.43
O -0.85 2.54 1.20 -2.16 -0.24 2.41
N -0.11 3.47 -0.78 0.49 -0.24 -0.19
N -1.08 4.22 -0.71 -2.54 1.66 -0.12
N -2.00 4.90 -0.71 1.74 -1.12 0.01
C 0.79 0.49 -0.77 -0.86 -0.40 0.63
H -0.45 -3.16 -1.71 0.10 0.48 0.09
H -1.56 -1.76 -1.45 1.29 -0.39 -0.34
H 0.04 -1.55 -2.27 0.27 0.23 -0.09
H -1.56 -2.47 0.92 -0.97 0.28 -0.06
H -0.46 -3.76 0.47 0.15 0.52 0.37
H -0.06 -2.57 1.80 -0.17 -0.33 -0.91
H -0.99 -0.18 0.32 -0.56 0.32 -0.04
H 0.12 -0.10 2.36 0.09 -0.06 0.19
H 1.54 -1.00 1.69 -0.26 0.58 0.04
H 2.00 2.20 -0.23 -0.08 0.28 0.07
H 1.67 -0.01 -1.13 0.48 -0.21 -0.15
H 0.16 0.76 -1.60 -0.09 0.28 -0.32

Br/C=C/C=C/c1cccs1

Energy above the relaxed shape: 1.52 eV

17
positions, forces
Br -1.83 -4.99 1.71 0.20 0.26 -0.37
C -0.94 -3.63 0.69 -0.05 -3.79 -0.12
C -1.12 -2.40 0.97 2.09 5.21 -1.16
C -0.33 -1.29 0.30 1.31 -3.92 -2.03
C -0.35 0.00 0.45 -6.26 -1.24 5.42
C 0.19 1.01 -0.20 4.91 5.16 -2.79
C 0.24 2.39 0.09 -3.05 -1.00 0.51
C 0.99 3.13 -0.82 0.18 4.24 1.22
C 1.74 2.40 -1.64 1.53 0.20 -2.08
S 1.46 0.75 -1.43 -0.65 -0.97 0.01
H -0.28 -4.02 -0.06 0.09 -0.02 -0.13
H -1.72 -2.02 1.73 -1.43 0.22 1.50
H 0.41 -1.58 -0.50 -0.77 -0.44 0.83
H -1.20 0.32 1.21 1.72 -0.16 -1.12
H -0.53 2.85 0.76 1.07 -0.49 -0.48
H 1.06 4.30 -0.78 -0.22 -2.56 -0.18
H 2.41 2.79 -2.45 -0.67 -0.68 0.94

Nc1ccc(C[C@](N)(O)C2CCC2)cc1

Energy above the relaxed shape: 0.60 eV

33
positions, forces
N -1.87 -0.64 -4.51 1.27 0.79 1.51
C -1.75 -0.43 -3.10 0.04 0.73 -2.14
C -1.16 0.73 -2.60 -0.42 -0.31 -0.17
C -1.04 0.88 -1.23 1.52 1.99 -0.72
C -1.39 -0.08 -0.34 -1.24 -1.97 1.02
C -1.17 0.08 1.14 -0.92 -1.30 -0.04
C 0.16 -0.45 1.67 -0.18 -0.67 0.42
N 0.23 -1.92 1.41 -1.79 1.89 0.10
O 0.12 -0.27 3.08 2.82 3.25 -1.92
C 1.33 0.34 1.10 0.31 -0.66 0.99
C 1.53 1.82 1.51 0.07 -0.70 0.80
C 3.04 1.53 1.56 0.35 0.50 -1.87
C 2.79 0.03 1.65 -1.74 0.19 -0.28
C -2.02 -1.25 -0.85 1.02 2.02 -1.07
C -2.19 -1.38 -2.22 -0.70 -2.18 0.97
H -1.94 0.21 -5.03 0.05 0.44 -0.20
H -2.59 -1.24 -4.77 -1.10 -0.99 -0.21
H -0.84 1.50 -3.30 0.10 0.08 0.11
H -0.53 1.78 -0.86 -0.36 -0.26 -0.12
H -1.27 1.09 1.43 0.11 0.99 0.20
H -1.95 -0.47 1.72 0.48 0.31 -0.61
H 1.14 -2.22 1.60 1.94 -0.71 0.36
H 0.04 -2.10 0.44 -0.01 -0.07 -0.29
H -0.35 -0.94 3.44 -2.26 -3.25 1.48
H 1.27 0.22 0.02 0.24 0.10 -0.34
H 1.13 2.58 0.85 0.06 0.36 -0.30
H 1.15 2.00 2.52 -0.03 -0.12 -0.25
H 3.64 2.05 2.29 0.25 0.07 0.39
H 3.47 1.73 0.54 -0.18 0.03 0.85
H 3.36 -0.64 1.01 0.30 0.01 0.36
H 2.68 -0.31 2.69 0.27 -0.17 -0.19
H -2.32 -1.99 -0.18 -0.57 -1.21 0.92
H -2.64 -2.32 -2.61 0.28 0.82 0.22

C=C[C@H](O/C=C\C(=O)OC)C1CC1

Energy above the relaxed shape: 7.56 eV

27
positions, forces
C -1.81 -1.39 2.93 1.23 -4.83 7.19
C -1.84 -0.80 1.82 1.58 3.14 -3.59
C -1.08 -1.31 0.63 -1.43 -1.80 1.84
O -0.04 -0.54 0.25 2.45 2.88 -1.67
C 1.11 -0.44 0.91 1.01 1.09 2.17
C 2.15 0.48 0.72 -11.94 -0.23 -9.07
C 2.20 1.36 -0.51 0.87 0.72 4.34
O 1.32 1.55 -1.29 0.44 -0.23 -0.84
O 3.35 2.24 -0.34 -2.40 -3.82 -0.85
C 3.43 2.94 -1.49 1.40 10.29 8.19
C -2.07 -1.28 -0.51 1.63 -13.01 9.33
C -2.28 -0.37 -1.35 -6.90 14.47 -6.24
C -1.54 -1.43 -1.86 -10.15 -6.49 -1.47
H -1.24 -2.48 3.12 -1.64 2.80 -0.93
H -2.17 -1.00 3.94 0.13 -0.33 -1.72
H -2.12 0.25 1.75 -0.53 -0.19 -0.07
H -0.60 -2.30 0.98 -1.31 0.55 -1.06
H 1.13 -1.04 1.89 0.20 0.54 -1.41
H 2.84 0.32 1.25 9.98 -1.59 7.37
H 4.39 3.49 -1.49 -0.16 -0.33 0.41
H 2.70 3.89 -1.45 1.03 -1.96 -0.05
H 3.39 2.69 -2.36 -1.20 -5.01 -9.51
H -2.84 -2.11 -0.21 1.01 1.77 -0.85
H -1.76 0.61 -1.15 -0.31 -1.06 -0.63
H -3.44 -0.05 -1.67 3.04 -1.13 0.60
H -0.73 -1.25 -2.17 11.06 2.20 -3.09
H -2.08 -2.19 -2.57 0.88 1.57 1.61

C=C(S)CO/C=C\N(C)C

Energy above the relaxed shape: 1.30 eV

23
positions, forces
C -1.82 -2.26 -2.73 0.00 -0.03 -0.03
C -1.87 -1.70 -1.52 0.00 0.01 -0.03
S -2.03 -2.67 -0.06 0.00 -0.02 0.01
C -1.88 -0.21 -1.34 -0.04 0.11 0.19
O -0.97 0.24 -0.35 -1.53 -0.15 -0.63
C 0.35 0.03 -0.68 -4.11 -0.44 -2.16
C 1.16 0.31 0.24 10.57 -1.99 -1.60
N 1.31 0.72 1.48 -1.70 1.61 2.73
C 2.62 1.00 2.04 0.12 -0.22 -0.42
C 0.38 1.81 1.75 -0.17 0.33 0.83
H -1.79 -1.64 -3.61 0.00 -0.01 0.02
H -1.84 -3.33 -2.86 0.00 0.00 0.00
H -1.46 -1.77 0.75 -0.01 0.01 -0.01
H -1.67 0.28 -2.29 -0.01 -0.01 -0.03
H -2.86 0.12 -0.98 -0.03 -0.02 -0.04
H 0.54 -0.36 -1.67 0.30 0.07 0.24
H 2.34 0.02 -0.21 -3.17 0.75 1.03
H 3.28 0.15 1.88 -0.04 0.01 -0.04
H 3.08 1.89 1.60 -0.07 -0.04 -0.04
H 2.53 1.16 3.11 -0.10 -0.02 -0.04
H -0.62 1.53 1.44 0.02 -0.02 0.00
H 0.37 2.00 2.82 -0.09 0.10 0.03
H 0.66 2.73 1.23 0.04 -0.05 -0.01